Effects of one substituent (calculated, gas phase, 298.15 K, from a machine-learned potential, ±2 kJ/mol)

Addition of hydrogen cyanide to the carbonyl group with C#N:

| substituent | molecule | product | reaction enthalpy (kJ/mol) |
| --- | --- | --- | --- |
| amino | CCc1cccc(C(=O)CN)c1 | CCc1cccc(C(O)(C#N)CN)c1 | -48 |
| fluoro | CCc1cccc(C(=O)CF)c1 | CCc1cccc(C(O)(C#N)CF)c1 | -47 |
| methoxycarbonyl | CCc1cccc(C(=O)CC(=O)OC)c1 | CCc1cccc(C(O)(C#N)CC(=O)OC)c1 | -45 |
| aminomethyl | CCc1cccc(C(=O)CCN)c1 | CCc1cccc(C(O)(C#N)CCN)c1 | -41 |
| methylthio | CCc1cccc(C(=O)CSC)c1 | CCc1cccc(C(O)(C#N)CSC)c1 | -40 |
| hydroxymethyl | CCc1cccc(C(=O)CCO)c1 | CCc1cccc(C(O)(C#N)CCO)c1 | -35 |
| benzyl | CCc1cccc(C(=O)CCc2ccccc2)c1 | CCc1cccc(C(O)(C#N)CCc2ccccc2)c1 | -35 |
| ethyl | CCCC(=O)c1cccc(CC)c1 | CCCC(O)(C#N)c1cccc(CC)c1 | -33 |

Bond dissociation enthalpy:

| substituent | molecule | product | bond dissociation enthalpy (kJ/mol) |
| --- | --- | --- | --- |
| methoxy | COc1cccc(OCC=O)c1 | COc1cccc([O])c1 + [CH2]C=O | 235 |
| aminomethyl | NCc1cccc(OCC=O)c1 | NCc1cccc([O])c1 + [CH2]C=O | 237 |
| hydroxy | O=CCOc1cccc(O)c1 | [CH2]C=O + [O]c1cccc(O)c1 | 238 |
| tert-butyl | CC(C)(C)c1cccc(OCC=O)c1 | CC(C)(C)c1cccc([O])c1 + [CH2]C=O | 239 |
| mercapto | O=CCOc1cccc(S)c1 | [CH2]C=O + [O]c1cccc(S)c1 | 241 |
| acetoxy | CC(=O)Oc1cccc(OCC=O)c1 | CC(=O)Oc1cccc([O])c1 + [CH2]C=O | 241 |
| formyl | O=CCOc1cccc(C=O)c1 | [CH2]C=O + [O]c1cccc(C=O)c1 | 247 |
| cyano | N#Cc1cccc(OCC=O)c1 | N#Cc1cccc([O])c1 + [CH2]C=O | 249 |

| substituent | molecule | product | bond dissociation enthalpy (kJ/mol) |
| --- | --- | --- | --- |
| formyl | O=CCC(=O)C(O)[N+](=O)[O-] | O=CCC(=O)[C](O)[N+](=O)[O-] + [H] | 357 |
| H | CC(=O)C(O)[N+](=O)[O-] | CC(=O)[C](O)[N+](=O)[O-] + [H] | 359 |
| cyano | N#CCC(=O)C(O)[N+](=O)[O-] | N#CCC(=O)[C](O)[N+](=O)[O-] + [H] | 361 |
| cyclopropyl | O=C(CC1CC1)C(O)[N+](=O)[O-] | O=C(CC1CC1)[C](O)[N+](=O)[O-] + [H] | 362 |
| propynyl | CC#CCC(=O)C(O)[N+](=O)[O-] | CC#CCC(=O)[C](O)[N+](=O)[O-] + [H] | 363 |
| phenyl | O=C(Cc1ccccc1)C(O)[N+](=O)[O-] | O=C(Cc1ccccc1)[C](O)[N+](=O)[O-] + [H] | 364 |